## Electron affinities of radicals, computed (isolated molecules, 298.15 K, machine-learned potential, ±2 kJ/mol)

radical	anion	electron affinity (kJ/mol)
[CH2]C(=O)Cc1cc(=O)c2ccccc2o1	[CH2-]C(=O)Cc1cc(=O)c2ccccc2o1	228
CC(=O)[CH]c1cc(=O)c2ccccc2o1	CC(=O)[CH-]c1cc(=O)c2ccccc2o1	278
[O]C1CCCC1	[O-]C1CCCC1	179
[CH2]C(=O)c1sncc1N	[CH2-]C(=O)c1sncc1N	234
CC(=O)c1sncc1[NH]	CC(=O)c1sncc1[NH-]	242
[NH]c1nc(C=O)c(F)o1	[NH-]c1nc(C=O)c(F)o1	250